A distorted molecule: computed positions (Å) and forces (eV/Å, ±0.009); atoms in the order of the SMILES, hydrogens last

## COCC[C@](O)(OC)c1ccc(F)cc1

Energy above the relaxed shape: 0.36 eV

C1: at (-4.33, 0.26, 0.43); force (0.22, 5.84, -0.92)
O2: at (-2.99, 0.65, 0.22); force (0.17, 0.12, -0.03)
C3: at (-2.17, 0.36, 1.34); force (-0.04, -0.04, -0.05)
C4: at (-0.74, 0.71, 1.02); force (0.00, 0.00, 0.00)
C5: at (-0.15, -0.10, -0.14); force (0.01, 0.02, 0.01)
O6: at (-0.80, 0.19, -1.34); force (0.02, -0.01, -0.01)
O7: at (-0.33, -1.46, 0.23); force (0.00, 0.01, 0.00)
C8: at (0.09, -2.39, -0.75); force (0.01, 0.00, 0.00)
C9: at (1.33, 0.22, -0.31); force (-0.02, -0.01, 0.01)
C10: at (2.24, -0.26, 0.63); force (0.00, 0.01, -0.02)
C11: at (3.59, 0.05, 0.53); force (-0.01, -0.02, 0.02)
C12: at (4.01, 0.84, -0.52); force (0.00, 0.02, -0.04)
F13: at (5.32, 1.14, -0.62); force (0.01, 0.00, 0.00)
C14: at (3.14, 1.32, -1.47); force (-0.01, 0.00, 0.00)
C15: at (1.78, 1.01, -1.36); force (-0.01, 0.02, -0.03)
H16: at (-4.89, 0.52, -0.46); force (0.00, 0.11, 0.00)
H17: at (-4.39, -0.69, 0.58); force (-0.35, -6.16, 0.98)
H18: at (-4.75, 0.78, 1.29); force (-0.02, 0.12, -0.02)
H19: at (-2.52, 0.94, 2.20); force (-0.01, 0.01, 0.02)
H20: at (-2.25, -0.71, 1.59); force (0.02, 0.01, 0.02)
H21: at (-0.66, 1.77, 0.77); force (0.00, -0.01, 0.00)
H22: at (-0.13, 0.53, 1.91); force (0.00, 0.00, -0.01)
H23: at (-1.74, 0.30, -1.13); force (-0.01, 0.01, 0.01)
H24: at (1.15, -2.30, -0.96); force (-0.01, 0.00, 0.01)
H25: at (-0.48, -2.26, -1.68); force (0.00, 0.00, 0.00)
H26: at (-0.11, -3.37, -0.34); force (0.00, 0.00, 0.00)
H27: at (1.89, -0.88, 1.44); force (0.00, 0.00, 0.01)
H28: at (4.31, -0.32, 1.25); force (0.01, 0.00, 0.00)
H29: at (3.51, 1.93, -2.28); force (0.00, 0.00, 0.01)
H30: at (1.08, 1.37, -2.09); force (0.02, -0.01, 0.02)